Bond strengths of CC(C)(CCc1ccccc1)S(C)(=O)=O, calculated (isolated molecules, 298.15 K, ±3 kJ/mol):

{"bond": "C-C", "radicals_formed": "[CH3] (methyl radical) + C[C](CCc1ccccc1)S(C)(=O)=O", "bond_dissociation_enthalpy_kj_per_mol": 355}
{"bond": "C-C", "radicals_formed": "C[C](C)S(C)(=O)=O + [CH2]Cc1ccccc1", "bond_dissociation_enthalpy_kj_per_mol": 362}
{"bond": "C-C", "radicals_formed": "[CH2]C(C)(C)S(C)(=O)=O + [CH2]c1ccccc1 (benzyl radical)", "bond_dissociation_enthalpy_kj_per_mol": 316}
{"bond": "C-C", "radicals_formed": "[CH2]CC(C)(C)S(C)(=O)=O + [c]1ccccc1 (phenyl radical)", "bond_dissociation_enthalpy_kj_per_mol": 429}
{"bond": "C-S", "radicals_formed": "C[C](C)CCc1ccccc1 + C[S](=O)=O", "bond_dissociation_enthalpy_kj_per_mol": 289}
{"bond": "C-S", "radicals_formed": "CC(C)(CCc1ccccc1)[S](=O)=O + [CH3] (methyl radical)", "bond_dissociation_enthalpy_kj_per_mol": 288}
{"bond": "C-H", "radicals_formed": "[CH2]C(C)(CCc1ccccc1)S(C)(=O)=O + [H] (hydrogen atom)", "bond_dissociation_enthalpy_kj_per_mol": 421}
{"bond": "C-H", "radicals_formed": "CC(C)([CH]Cc1ccccc1)S(C)(=O)=O + [H] (hydrogen atom)", "bond_dissociation_enthalpy_kj_per_mol": 400}
{"bond": "C-H", "radicals_formed": "CC(C)(C[CH]c1ccccc1)S(C)(=O)=O + [H] (hydrogen atom)", "bond_dissociation_enthalpy_kj_per_mol": 364}
{"bond": "C-H", "radicals_formed": "CC(C)(CCc1[c]cccc1)S(C)(=O)=O + [H] (hydrogen atom)", "bond_dissociation_enthalpy_kj_per_mol": 470}
{"bond": "C-H", "radicals_formed": "CC(C)(CCc1c[c]ccc1)S(C)(=O)=O + [H] (hydrogen atom)", "bond_dissociation_enthalpy_kj_per_mol": 471}
{"bond": "C-H", "radicals_formed": "CC(C)(CCc1cc[c]cc1)S(C)(=O)=O + [H] (hydrogen atom)", "bond_dissociation_enthalpy_kj_per_mol": 472}
{"bond": "C-H", "radicals_formed": "[CH2]S(=O)(=O)C(C)(C)CCc1ccccc1 + [H] (hydrogen atom)", "bond_dissociation_enthalpy_kj_per_mol": 436}